**Computed bonds broken and formed (gas phase, 298.15 K, bond dissociation enthalpies in kcal/mol, machine-learned potential, ±0.4 kcal/mol)**

NCCN + methane, C → CC(N)CN + hydrogen, [H][H]; broken C-H in NCCN 90.8, C-H in methane, C 104.7; formed C-C in CC(N)CN 82.4, H-H in hydrogen, [H][H] 104.1; ΔH 195.5 - 186.5 = 9.0 kcal/mol

NCCl + hydrogen fluoride, F → NF + chloromethane, CCl; broken N-C in NCCl 89.0, F-H in hydrogen fluoride, F 136.3; formed N-F in NF 69.7, C-H in chloromethane, CCl 99.1; ΔH 225.3 - 168.8 = 56.5 kcal/mol

NCF + chloromethane, CCl → methylamine, CN + FCCl; broken N-C in NCF 95.8, C-Cl in chloromethane, CCl 83.6; formed N-C in methylamine, CN 84.2, C-Cl in FCCl 84.9; ΔH 179.4 - 169.1 = 10.3 kcal/mol

NCOC(F)(F)F + ammonia, N → NOC(F)(F)F + methylamine, CN; broken O-C in NCOC(F)(F)F 97.4, N-H in ammonia, N 107.2; formed O-N in NOC(F)(F)F 66.6, C-H in methylamine, CN 92.7; ΔH 204.6 - 159.3 = 45.3 kcal/mol

NCOc1ccccc1 + hydrogen sulfide, S → NCS + phenol, Oc1ccccc1; broken C-O in NCOc1ccccc1 65.0, S-H in hydrogen sulfide, S 90.9; formed C-S in NCS 69.1, O-H in phenol, Oc1ccccc1 87.6; ΔH 155.9 - 156.7 = -0.8 kcal/mol

NCc1ccncc1 + water, O → NCc1ccncc1O + hydrogen, [H][H]; broken C-H in NCc1ccncc1 113.0, O-H in water, O 118.6; formed C-O in NCc1ccncc1O 116.0, H-H in hydrogen, [H][H] 104.1; ΔH 231.6 - 220.1 = 11.5 kcal/mol